## Bond lengths and angles, calculated (gas phase, atoms numbered as in the SMILES, hydrogens last)

### CC(=O)N[C@]1(O[C@@]2(C#N)C[C@H](C(C)(C)F)C[C@H]3OCC[C@H]32)CS1

| bond | length (Å) |
| --- | --- |
| C1-C2 | 1.504 |
| C2=O3 | 1.214 |
| C2-N4 | 1.377 |
| N4-C5 | 1.420 |
| C5-O6 | 1.396 |
| O6-C7 | 1.433 |
| C7-C8 | 1.487 |
| C8#N9 | 1.157 |
| C7-C10 | 1.529 |
| C10-C11 | 1.548 |
| C11-C12 | 1.532 |
| C12-C13 | 1.515 |
| C12-C14 | 1.515 |
| C12-F15 | 1.410 |
| C11-C16 | 1.527 |
| C16-C17 | 1.516 |
| C17-O18 | 1.426 |
| O18-C19 | 1.416 |
| C19-C20 | 1.519 |
| C20-C21 | 1.533 |
| C5-C22 | 1.483 |
| C22-S23 | 1.812 |
| S23-C5 | 1.800 |
| C21-C7 | 1.533 |
| C21-C17 | 1.556 |
| C1-H24 | 1.088 |
| C1-H25 | 1.084 |
| C1-H26 | 1.091 |
| N4-H27 | 1.007 |
| C10-H28 | 1.087 |
| C10-H29 | 1.088 |
| C11-H30 | 1.092 |
| C13-H31 | 1.089 |
| C13-H32 | 1.088 |
| C13-H33 | 1.089 |
| C14-H34 | 1.089 |
| C14-H35 | 1.089 |
| C14-H36 | 1.088 |
| C16-H37 | 1.089 |
| C16-H38 | 1.090 |
| C17-H39 | 1.094 |
| C19-H40 | 1.087 |
| C19-H41 | 1.097 |
| C20-H42 | 1.089 |
| C20-H43 | 1.087 |
| C21-H44 | 1.090 |
| C22-H45 | 1.081 |
| C22-H46 | 1.081 |

| angle | value (degrees) |
| --- | --- |
| C1-C2-O3 | 123.3 |
| C1-C2-N4 | 113.9 |
| O3-C2-N4 | 122.9 |
| C2-N4-C5 | 125.4 |
| N4-C5-O6 | 116.1 |
| N4-C5-C22 | 117.6 |
| N4-C5-S23 | 116.7 |
| O6-C5-C22 | 111.1 |
| O6-C5-S23 | 119.4 |
| C22-C5-S23 | 66.2 |
| C5-O6-C7 | 120.8 |
| O6-C7-C8 | 108.4 |
| O6-C7-C10 | 112.8 |
| O6-C7-C21 | 104.4 |

### CSc1ccc(NC(C)=O)[nH]1

| bond | length (Å) |
| --- | --- |
| C1-S2 | 1.811 |
| S2-C3 | 1.736 |
| C3:C4 | 1.377 |
| C4:C5 | 1.419 |
| C5:C6 | 1.377 |
| C6-N7 | 1.396 |
| N7-C8 | 1.362 |
| C8-C9 | 1.506 |
| C8=O10 | 1.221 |
| C6:N11 | 1.356 |
| N11:C3 | 1.380 |
| C1-H12 | 1.088 |
| C1-H13 | 1.086 |
| C1-H14 | 1.087 |
| C4-H15 | 1.076 |
| C5-H16 | 1.076 |
| N7-H17 | 1.003 |
| C9-H18 | 1.088 |
| C9-H19 | 1.086 |
| C9-H20 | 1.088 |
| N11-H21 | 1.008 |

| angle | value (degrees) |
| --- | --- |
| C1-S2-C3 | 100.9 |
| S2-C3-C4 | 130.6 |
| S2-C3-N11 | 122.0 |
| C4-C3-N11 | 107.5 |
| C3-C4-C5 | 108.0 |
| C4-C5-C6 | 106.3 |
| C5-C6-N7 | 128.7 |
| C5-C6-N11 | 109.3 |
| N7-C6-N11 | 122.0 |
| C6-N7-C8 | 125.6 |
| N7-C8-C9 | 115.3 |
| N7-C8-O10 | 122.7 |
| C9-C8-O10 | 122.0 |
| C6-N11-C3 | 109.1 |

### C[C@H](O)CCBr

| bond | length (Å) |
| --- | --- |
| C1-C2 | 1.516 |
| C2-O3 | 1.427 |
| C2-C4 | 1.515 |
| C4-C5 | 1.512 |
| C5-Br6 | 1.953 |
| C1-H7 | 1.090 |
| C1-H8 | 1.090 |
| C1-H9 | 1.090 |
| C2-H10 | 1.094 |
| O3-H11 | 0.959 |
| C4-H12 | 1.090 |
| C4-H13 | 1.094 |
| C5-H14 | 1.084 |
| C5-H15 | 1.084 |

| angle | value (degrees) |
| --- | --- |
| C1-C2-O3 | 111.3 |
| C1-C2-C4 | 111.5 |
| O3-C2-C4 | 105.9 |
| C2-C4-C5 | 113.9 |
| C4-C5-Br6 | 111.6 |

### Cc1nc(Br)oc1S(=O)(=O)[C@](Cl)([N+](=O)[O-])C(C)(C)[C@H](C)N

| bond | length (Å) |
| --- | --- |
| C1-C2 | 1.482 |
| C2:N3 | 1.389 |
| N3:C4 | 1.291 |
| C4-Br5 | 1.842 |
| C4:O6 | 1.339 |
| O6:C7 | 1.377 |
| C7-S8 | 1.734 |
| S8=O9 | 1.424 |
| S8=O10 | 1.422 |
| S8-C11 | 1.884 |
| C11-Cl12 | 1.756 |
| C11-N13 | 1.552 |
| N13=O14 | 1.215 |
| N13-O15 | 1.216 |
| C11-C16 | 1.565 |
| C16-C17 | 1.536 |
| C16-C18 | 1.536 |
| C16-C19 | 1.564 |
| C19-C20 | 1.527 |
| C19-N21 | 1.465 |
| C7:C2 | 1.362 |
| C1-H22 | 1.089 |
| C1-H23 | 1.085 |
| C1-H24 | 1.089 |
| C17-H25 | 1.088 |
| C17-H26 | 1.088 |
| C17-H27 | 1.087 |
| C18-H28 | 1.088 |
| C18-H29 | 1.084 |
| C18-H30 | 1.087 |
| C19-H31 | 1.090 |
| C20-H32 | 1.088 |
| C20-H33 | 1.089 |
| C20-H34 | 1.091 |
| N21-H35 | 1.013 |
| N21-H36 | 1.011 |

| angle | value (degrees) |
| --- | --- |
| C1-C2-N3 | 121.1 |
| C1-C2-C7 | 131.2 |
| N3-C2-C7 | 107.7 |
| C2-N3-C4 | 104.3 |
| N3-C4-Br5 | 127.1 |
| N3-C4-O6 | 116.1 |
| Br5-C4-O6 | 116.7 |
| C4-O6-C7 | 102.9 |
| O6-C7-S8 | 117.7 |
| O6-C7-C2 | 108.9 |
| S8-C7-C2 | 133.3 |
| C7-S8-O9 | 106.6 |
| C7-S8-O10 | 109.1 |
| C7-S8-C11 | 102.0 |

### Cc1nc(Br)oc1S(=O)(=O)[C@](Cl)([N+](=O)[O-])C(C)(C)[C@@H](C)N

| bond | length (Å) |
| --- | --- |
| C1-C2 | 1.482 |
| C2:N3 | 1.390 |
| N3:C4 | 1.290 |
| C4-Br5 | 1.843 |
| C4:O6 | 1.339 |
| O6:C7 | 1.378 |
| C7-S8 | 1.735 |
| S8=O9 | 1.422 |
| S8=O10 | 1.425 |
| S8-C11 | 1.885 |
| C11-Cl12 | 1.756 |
| C11-N13 | 1.549 |
| N13=O14 | 1.216 |
| N13-O15 | 1.212 |
| C11-C16 | 1.568 |
| C16-C17 | 1.532 |
| C16-C18 | 1.534 |
| C16-C19 | 1.561 |
| C19-C20 | 1.523 |
| C19-N21 | 1.462 |
| C7:C2 | 1.363 |
| C1-H22 | 1.084 |
| C1-H23 | 1.089 |
| C1-H24 | 1.088 |
| C17-H25 | 1.089 |
| C17-H26 | 1.084 |
| C17-H27 | 1.086 |
| C18-H28 | 1.087 |
| C18-H29 | 1.088 |
| C18-H30 | 1.088 |
| C19-H31 | 1.093 |
| C20-H32 | 1.089 |
| C20-H33 | 1.087 |
| C20-H34 | 1.090 |
| N21-H35 | 1.010 |
| N21-H36 | 1.012 |

| angle | value (degrees) |
| --- | --- |
| C1-C2-N3 | 121.0 |
| C1-C2-C7 | 131.3 |
| N3-C2-C7 | 107.6 |
| C2-N3-C4 | 104.3 |
| N3-C4-Br5 | 127.1 |
| N3-C4-O6 | 116.2 |
| Br5-C4-O6 | 116.7 |
| C4-O6-C7 | 102.8 |
| O6-C7-S8 | 117.5 |
| O6-C7-C2 | 109.0 |
| S8-C7-C2 | 133.5 |
| C7-S8-O9 | 108.5 |
| C7-S8-O10 | 107.3 |
| C7-S8-C11 | 102.4 |